Computed reaction thermochemistry (gas phase, 298.15 K, ±0.03 eV)

reaction: heat of reaction (eV), Gibbs energy of reaction (eV)
C=CCC(=O)N(C)CF + BrBr = CN(CF)C(=O)CC(Br)CBr: -1.302, -0.773
C=CCC(=O)N(C)CF + O = C=CCC(=O)O + CNCF: 0.086, 0.031
O=[N+]([O-])c1ccc(C=CC2CC2)cc1 + [H][H] = CCCC=Cc1ccc([N+](=O)[O-])cc1: -1.572, -1.243
O=[N+]([O-])c1ccc(C=CC2CC2)cc1 + 3 [H][H] = Nc1ccc(C=CC2CC2)cc1 + 2 O: -4.710, -4.577
COCNC(=O)C(N)C(N)=O + ClCl = COC(Cl)NC(=O)C(N)C(N)=O + Cl: -1.363, -1.340
COCNC(=O)C(N)C(N)=O + C = CC(N)=O + COCNC(=O)CN: 0.419, 0.223
O=CCNC(=O)OCc1ccccc1 + CO = COC(O)CNC(=O)OCc1ccccc1: -0.576, 0.002
O=CCNC(=O)OCc1ccccc1 + OO = O=C(O)CNC(=O)OCc1ccccc1 + O: -3.780, -3.711
CC(CBr)C(=O)N=[N+]=[N-] + ClCl = CC(C(=O)N=[N+]=[N-])C(Cl)Br + Cl: -1.105, -1.075
CC(CBr)C(=O)N=[N+]=[N-] + N = CC(CN)C(=O)N=[N+]=[N-] + Br: 0.159, 0.180